# Reaction thermochemistry (computed, gas phase, 298.15 K, from a machine-learned potential, ±0.7 kcal/mol)

| reaction | reaction enthalpy (kcal/mol) |
| --- | --- |
| O=NC(Cc1ccc(F)cc1)C1CCC1 + hydrogen ([H][H]) ⇌ CCC(C)C(Cc1ccc(F)cc1)N=O | -33.4 |
| O=NC(Cc1ccc(F)cc1)C1CCC1 + chlorine (ClCl) ⇌ O=NC(Cc1ccc(F)c(Cl)c1)C1CCC1 + hydrogen chloride (Cl) | -26.6 |
| O=NC(Cc1ccc(F)cc1)C1CCC1 + methane (C) ⇌ CCc1ccc(F)cc1 + O=NCC1CCC1 | 6.1 |
| O=NC(Cc1ccc(F)cc1)C1CCC1 + hydrogen ([H][H]) ⇌ CCCCC(Cc1ccc(F)cc1)N=O | -33.7 |
| O=NC(Cc1ccc(F)cc1)C1CCC1 + nitric acid (O[N+](=O)[O-]) ⇌ O=NC(Cc1ccc(F)cc1[N+](=O)[O-])C1CCC1 + water (O) | -27.2 |
| O=NC(Cc1ccc(F)cc1)C1CCC1 + chlorine (ClCl) ⇌ O=NC(Cc1ccc(F)cc1Cl)C1CCC1 + hydrogen chloride (Cl) | -29.7 |
| O=NC(Cc1ccc(F)cc1)C1CCC1 + methane (C) ⇌ CC(N=O)C1CCC1 + Cc1ccc(F)cc1 | 2.7 |
| O=NC(Cc1ccc(F)cc1)C1CCC1 + chlorine (ClCl) ⇌ O=NC(Cc1ccc(F)cc1)C1CCC1Cl + hydrogen chloride (Cl) | -32.2 |
| O=C(O)c1ncccc1Cl + methylamine (CN) ⇌ CNC(=O)c1ncccc1Cl + water (O) | -9.0 |
| O=C(O)c1ncccc1Cl + chlorine (ClCl) ⇌ O=C(O)c1ncc(Cl)cc1Cl + hydrogen chloride (Cl) | -27.2 |
| O=C(O)c1ncccc1Cl + nitric acid (O[N+](=O)[O-]) ⇌ O=C(O)c1ncc([N+](=O)[O-])cc1Cl + water (O) | -24.7 |
| O=C(O)c1ncccc1Cl ⇌ 3-chloropyridine (Clc1cccnc1) + carbon dioxide (O=C=O) | -8.3 |
| O=C(O)c1ncccc1Cl + nitric acid (O[N+](=O)[O-]) ⇌ O=C(O)c1nc([N+](=O)[O-])ccc1Cl + water (O) | -26.0 |
| O=C(O)c1ncccc1Cl + methane (C) ⇌ Cc1ncccc1Cl + formic acid (O=CO) | 3.0 |
| O=C(O)c1ncccc1Cl + chlorine (ClCl) ⇌ O=C(O)c1nc(Cl)ccc1Cl + hydrogen chloride (Cl) | -29.0 |
| O=C(O)c1ncccc1Cl + methanol (CO) ⇌ COC(=O)c1ncccc1Cl + water (O) | -2.2 |
| COCOC(=O)CC(C)=O + hydrogen ([H][H]) ⇌ COCOC(=O)CC(C)O | -17.0 |
| COCOC(=O)CC(C)=O + methylamine (CN) ⇌ CN=C(C)CC(=O)OCOC + water (O) | -0.9 |
| COCOC(=O)CC(C)=O + water (O) ⇌ CC(=O)CC(=O)O + COCO | 1.6 |
| COCOC(=O)CC(C)=O + hydroxylamine (NO) ⇌ COCOC(=O)CC(C)=NO + water (O) | -10.7 |
| COCOC(=O)CC(C)=O + chlorine (ClCl) ⇌ COCOC(=O)CC(=O)CCl + hydrogen chloride (Cl) | -25.0 |
| COCOC(=O)CC(C)=O + hydrogen cyanide (C#N) ⇌ COCOC(=O)CC(C)(O)C#N | -13.4 |
| COCOC(=O)CC(C)=O + methane (C) ⇌ acetaldehyde (CC=O) + CCC(=O)OCOC | 7.5 |
| COCOC(=O)CC(C)=O + methanol (CO) ⇌ COCOC(=O)CC(C)(O)OC | -9.0 |
| C=CCc1cc(=O)[nH]c(=O)[nH]1 + hydrogen ([H][H]) ⇌ CCCc1cc(=O)[nH]c(=O)[nH]1 | -30.1 |
| C=CCc1cc(=O)[nH]c(=O)[nH]1 + water (O) ⇌ O=c1cc(CCCO)[nH]c(=O)[nH]1 | -10.7 |
| C=CCc1cc(=O)[nH]c(=O)[nH]1 + hydrogen chloride (Cl) ⇌ O=c1cc(CCCCl)[nH]c(=O)[nH]1 | -14.4 |
| C=CCc1cc(=O)[nH]c(=O)[nH]1 + hydrogen bromide (Br) ⇌ O=c1cc(CCCBr)[nH]c(=O)[nH]1 | -16.6 |
| C=CCc1cc(=O)[nH]c(=O)[nH]1 + chlorine (ClCl) ⇌ C=CCc1[nH]c(=O)[nH]c(=O)c1Cl + hydrogen chloride (Cl) | -24.6 |
| C=CCc1cc(=O)[nH]c(=O)[nH]1 + hydrogen bromide (Br) ⇌ CC(Br)Cc1cc(=O)[nH]c(=O)[nH]1 | -18.3 |
| C=CCc1cc(=O)[nH]c(=O)[nH]1 + bromine (BrBr) ⇌ O=c1cc(CC(Br)CBr)[nH]c(=O)[nH]1 | -27.5 |
| C=CCc1cc(=O)[nH]c(=O)[nH]1 + methane (C) ⇌ propene (C=CC) + Cc1cc(=O)[nH]c(=O)[nH]1 | 2.4 |
| CC(C)c1cccc(S(=O)(=O)NC[N+](=O)[O-])c1 + chlorine (ClCl) ⇌ CC(C)c1ccc(Cl)c(S(=O)(=O)NC[N+](=O)[O-])c1 + hydrogen chloride (Cl) | -26.1 |
| CC(C)c1cccc(S(=O)(=O)NC[N+](=O)[O-])c1 + chlorine (ClCl) ⇌ CC(C)c1cccc(S(=O)(=O)NC(Cl)[N+](=O)[O-])c1 + hydrogen chloride (Cl) | -23.8 |
| CC(C)c1cccc(S(=O)(=O)NC[N+](=O)[O-])c1 + chlorine (ClCl) ⇌ CC(C)(Cl)c1cccc(S(=O)(=O)NC[N+](=O)[O-])c1 + hydrogen chloride (Cl) | -31.2 |
| CC(C)c1cccc(S(=O)(=O)NC[N+](=O)[O-])c1 + nitric acid (O[N+](=O)[O-]) ⇌ CC(C)c1ccc([N+](=O)[O-])c(S(=O)(=O)NC[N+](=O)[O-])c1 + water (O) | -24.5 |
| CC(C)c1cccc(S(=O)(=O)NC[N+](=O)[O-])c1 + 3 hydrogen ([H][H]) ⇌ CC(C)c1cccc(S(=O)(=O)NCN)c1 + 2 water (O) | -104.3 |
| CC(C)c1cccc(S(=O)(=O)NC[N+](=O)[O-])c1 + nitric acid (O[N+](=O)[O-]) ⇌ CC(C)c1cccc(S(=O)(=O)NC[N+](=O)[O-])c1[N+](=O)[O-] + water (O) | -23.2 |
| CC(C)c1cccc(S(=O)(=O)NC[N+](=O)[O-])c1 + methane (C) ⇌ ethane (CC) + CCc1cccc(S(=O)(=O)NC[N+](=O)[O-])c1 | 3.9 |
| CC(C)c1cccc(S(=O)(=O)NC[N+](=O)[O-])c1 + chlorine (ClCl) ⇌ CC(C)c1cc(S(=O)(=O)NC[N+](=O)[O-])ccc1Cl + hydrogen chloride (Cl) | -28.9 |
| CC(=O)C(CCC=O)CS(C)(=O)=O + hydrogen ([H][H]) ⇌ CC(O)C(CCC=O)CS(C)(=O)=O | -14.6 |
| CC(=O)C(CCC=O)CS(C)(=O)=O + methylamine (CN) ⇌ CN=C(C)C(CCC=O)CS(C)(=O)=O + water (O) | -1.0 |
| CC(=O)C(CCC=O)CS(C)(=O)=O + chlorine (ClCl) ⇌ CS(=O)(=O)CC(CCC=O)C(=O)CCl + hydrogen chloride (Cl) | -26.1 |
| CC(=O)C(CCC=O)CS(C)(=O)=O + hydrogen cyanide (C#N) ⇌ CC(=O)C(CCC(O)C#N)CS(C)(=O)=O | -14.4 |
| CC(=O)C(CCC=O)CS(C)(=O)=O + water (O) ⇌ CC(=O)C(CCC(O)O)CS(C)(=O)=O | -7.0 |
| CC(=O)C(CCC=O)CS(C)(=O)=O + hydrogen ([H][H]) ⇌ CC(=O)C(CCCO)CS(C)(=O)=O | -17.6 |
| CC(=O)C(CCC=O)CS(C)(=O)=O + methanol (CO) ⇌ COC(C)(O)C(CCC=O)CS(C)(=O)=O | -9.5 |
| CC(=O)C(CCC=O)CS(C)(=O)=O + water (O) ⇌ CC(O)(O)C(CCC=O)CS(C)(=O)=O | -5.0 |